# Reaction thermochemistry (calculated, gas phase, 298.15 K, ±2 kJ/mol)

{"reaction": "C=Cc1nnns1 + BrBr → BrCC(Br)c1nnns1", "type": "addition of bromine to the C=C bond", "heat_of_reaction_kj_per_mol": -96.9, "gibbs_energy_of_reaction_kj_per_mol": -49.6}
{"reaction": "C=Cc1nnns1 + Cl → CC(Cl)c1nnns1", "type": "addition of hydrogen chloride to the C=C bond", "heat_of_reaction_kj_per_mol": -54.5, "gibbs_energy_of_reaction_kj_per_mol": -9.3}